Relaxed molecules: computed positions (Å); atoms in the order of the SMILES, hydrogens last

## C#C[C@@H](C=C)OC/C=C\CN

| atom | x (Å) | y (Å) | z (Å) |
| --- | --- | --- | --- |
| C1 | -1.849 | -1.069 | -1.013 |
| C2 | -1.253 | -0.035 | -0.839 |
| C3 | -0.498 | 1.204 | -0.602 |
| C4 | -0.938 | 2.349 | -1.467 |
| C5 | -1.830 | 2.273 | -2.449 |
| O6 | -0.613 | 1.649 | 0.741 |
| C7 | -0.126 | 0.713 | 1.703 |
| C8 | 1.334 | 0.439 | 1.521 |
| C9 | 1.901 | -0.746 | 1.276 |
| C10 | 1.216 | -2.069 | 1.138 |
| N11 | 1.494 | -2.616 | -0.192 |
| H12 | -2.389 | -1.970 | -1.169 |
| H13 | 0.556 | 0.987 | -0.817 |
| H14 | -0.448 | 3.284 | -1.229 |
| H15 | -2.079 | 3.144 | -3.037 |
| H16 | -2.329 | 1.343 | -2.687 |
| H17 | -0.720 | -0.201 | 1.660 |
| H18 | -0.309 | 1.194 | 2.662 |
| H19 | 1.971 | 1.316 | 1.573 |
| H20 | 2.976 | -0.783 | 1.132 |
| H21 | 0.149 | -1.983 | 1.358 |
| H22 | 1.642 | -2.757 | 1.871 |
| H23 | 1.175 | -3.574 | -0.249 |
| H24 | 0.970 | -2.095 | -0.883 |

Bonds of each atom but hydrogen, with their lengths:
C1: C2 1.206, H12 1.062
C2: C1 1.206, C3 1.470
C3: C2 1.470, C4 1.501, O6 1.419, H13 1.097
C4: C3 1.501, C5 1.329, H14 1.082
C5: C4 1.329, H15 1.080, H16 1.082
O6: C3 1.419, C7 1.428
C7: O6 1.428, C8 1.497, H17 1.091, H18 1.088
C8: C7 1.497, C9 1.336, H19 1.085
C9: C8 1.336, C10 1.496, H20 1.085
C10: C9 1.496, N11 1.465, H21 1.093, H22 1.092
N11: C10 1.465, H23 1.011, H24 1.012

Angles: C1–C2–C3 178°, C2–C3–C4 114°, C2–C3–O6 112°, C4–C3–O6 106°, C3–C4–C5 125°, C3–O6–C7 114°, O6–C7–C8 112°, C7–C8–C9 127°, C8–C9–C10 127°, C9–C10–N11 109°

C3 [C@@H]: H13, C4, O6 clockwise seen from C2
C8=C9 Z: C7 and C10 on the same side

## O=[N+]([O-])c1ccc(C/C(=N/O)c2cccs2)cc1

| atom | x (Å) | y (Å) | z (Å) |
| --- | --- | --- | --- |
| O1 | -3.075 | -0.981 | -4.043 |
| N2 | -3.042 | 0.090 | -3.456 |
| O3 | -3.904 | 0.953 | -3.532 |
| C4 | -1.883 | 0.360 | -2.598 |
| C5 | -0.875 | -0.590 | -2.515 |
| C6 | 0.216 | -0.328 | -1.701 |
| C7 | 0.298 | 0.864 | -0.978 |
| C8 | 1.504 | 1.144 | -0.114 |
| C9 | 1.861 | -0.008 | 0.792 |
| N10 | 2.920 | -0.638 | 0.418 |
| O11 | 3.237 | -1.723 | 1.239 |
| C12 | 1.004 | -0.305 | 1.935 |
| C13 | 0.995 | -1.366 | 2.817 |
| C14 | -0.025 | -1.264 | 3.793 |
| C15 | -0.779 | -0.133 | 3.652 |
| S16 | -0.261 | 0.808 | 2.331 |
| C17 | -0.733 | 1.795 | -1.084 |
| C18 | -1.833 | 1.553 | -1.896 |
| H19 | -0.957 | -1.504 | -3.081 |
| H20 | 1.013 | -1.054 | -1.620 |
| H21 | 1.328 | 2.044 | 0.478 |
| H22 | 2.371 | 1.334 | -0.746 |
| H23 | 4.051 | -2.039 | 0.842 |
| H24 | 1.694 | -2.180 | 2.758 |
| H25 | -0.193 | -1.998 | 4.566 |
| H26 | -1.611 | 0.192 | 4.252 |
| H27 | -0.681 | 2.716 | -0.521 |
| H28 | -2.641 | 2.261 | -1.988 |

Bonds of each atom but hydrogen, with their lengths:
O1: N2 1.222
N2: O1 1.222, O3 1.222, C4 1.467
O3: N2 1.222
C4: N2 1.467, C5 1.388, C18 1.385
C5: C4 1.388, C6 1.386, H19 1.078
C6: C5 1.386, C7 1.397, H20 1.081
C7: C6 1.397, C8 1.510, C17 1.393
C8: C7 1.510, C9 1.508, H21 1.092, H22 1.090
C9: C8 1.508, N10 1.288, C12 1.459
N10: C9 1.288, O11 1.397
O11: N10 1.397, H23 0.959
C12: C9 1.459, C13 1.380, S16 1.731
C13: C12 1.380, C14 1.415, H24 1.075
C14: C13 1.415, C15 1.367, H25 1.079
C15: C14 1.367, S16 1.703, H26 1.076
S16: C12 1.731, C15 1.703
C17: C7 1.393, C18 1.388, H27 1.081
C18: C4 1.385, C17 1.388, H28 1.078

Angles: O1–N2–O3 125°, O1–N2–C4 118°, O3–N2–C4 118°, N2–C4–C5 119°, N2–C4–C18 119°, C5–C4–C18 122°, C4–C5–C6 119°, C5–C6–C7 121°, C6–C7–C8 120°, C6–C7–C17 119°, C8–C7–C17 121°, C7–C8–C9 113°, C8–C9–N10 113°, C8–C9–C12 119°, N10–C9–C12 128°, C9–N10–O11 113°, C9–C12–C13 131°, C9–C12–S16 119°, C13–C12–S16 110°, C12–C13–C14 113°, C13–C14–C15 113°, C14–C15–S16 112°, C12–S16–C15 93°, C7–C17–C18 121°, C4–C18–C17 118°

C9=N10 Z: C12 and O11 on the same side

## C=CCCC(=O)/C=C(\O)[C@@H]1CO1

| atom | x (Å) | y (Å) | z (Å) |
| --- | --- | --- | --- |
| C1 | -3.736 | 1.579 | -0.969 |
| C2 | -2.876 | 0.561 | -0.957 |
| C3 | -1.917 | 0.260 | -2.067 |
| C4 | -0.464 | 0.452 | -1.642 |
| C5 | 0.005 | -0.544 | -0.609 |
| O6 | -0.626 | -1.592 | -0.416 |
| C7 | 1.220 | -0.248 | 0.115 |
| C8 | 1.705 | -1.134 | 1.021 |
| O9 | 1.132 | -2.298 | 1.293 |
| C10 | 2.927 | -0.897 | 1.823 |
| C11 | 2.970 | 0.204 | 2.791 |
| O12 | 3.647 | 0.292 | 1.538 |
| H13 | -4.403 | 1.763 | -0.140 |
| H14 | -3.796 | 2.252 | -1.816 |
| H15 | -2.840 | -0.099 | -0.097 |
| H16 | -2.126 | 0.910 | -2.916 |
| H17 | -2.049 | -0.772 | -2.395 |
| H18 | 0.203 | 0.336 | -2.502 |
| H19 | -0.298 | 1.460 | -1.259 |
| H20 | 1.761 | 0.669 | -0.059 |
| H21 | 0.324 | -2.335 | 0.716 |
| H22 | 3.527 | -1.779 | 2.009 |
| H23 | 2.100 | 0.843 | 2.883 |
| H24 | 3.612 | 0.120 | 3.656 |

Bonds of each atom but hydrogen, with their lengths:
C1: C2 1.333, H13 1.080, H14 1.083
C2: C1 1.333, C3 1.497, H15 1.085
C3: C2 1.497, C4 1.526, H16 1.089, H17 1.091
C4: C3 1.526, C5 1.510, H18 1.095, H19 1.091
C5: C4 1.510, O6 1.238, C7 1.445
O6: C5 1.238
C7: C5 1.445, C8 1.357, H20 1.079
C8: C7 1.357, O9 1.326, C10 1.481
O9: C8 1.326, H21 0.994
C10: C8 1.481, C11 1.467, O12 1.419, H22 1.083
C11: C10 1.467, O12 1.427, H23 1.083, H24 1.080
O12: C10 1.419, C11 1.427

Angles: C1–C2–C3 124°, C2–C3–C4 112°, C3–C4–C5 114°, C4–C5–O6 120°, C4–C5–C7 118°, O6–C5–C7 122°, C5–C7–C8 120°, C7–C8–O9 124°, C7–C8–C10 124°, O9–C8–C10 113°, C8–C10–C11 120°, C8–C10–O12 116°, C11–C10–O12 59°, C10–C11–O12 59°, C10–O12–C11 62°

C7=C8 Z: C5 and O9 on the same side

## C=CO[C@@H](/C=C/[C@@H]1CO1)C(C)=O

| atom | x (Å) | y (Å) | z (Å) |
| --- | --- | --- | --- |
| C1 | -2.834 | 1.029 | -1.731 |
| C2 | -2.435 | 1.176 | -0.467 |
| O3 | -1.265 | 0.767 | 0.092 |
| C4 | -0.339 | 0.155 | -0.782 |
| C5 | 0.976 | 0.007 | -0.082 |
| C6 | 1.185 | 0.313 | 1.197 |
| C7 | 2.499 | 0.147 | 1.855 |
| C8 | 3.637 | 1.011 | 1.520 |
| O9 | 3.568 | -0.335 | 1.046 |
| C10 | -0.787 | -1.247 | -1.218 |
| C11 | -1.594 | -2.043 | -0.234 |
| O12 | -0.440 | -1.670 | -2.296 |
| H13 | -3.800 | 1.420 | -2.005 |
| H14 | -2.248 | 0.542 | -2.495 |
| H15 | -3.050 | 1.662 | 0.276 |
| H16 | -0.214 | 0.754 | -1.688 |
| H17 | 1.781 | -0.404 | -0.679 |
| H18 | 0.379 | 0.709 | 1.802 |
| H19 | 2.477 | -0.276 | 2.854 |
| H20 | 3.500 | 1.767 | 0.757 |
| H21 | 4.407 | 1.196 | 2.258 |
| H22 | -1.606 | -3.084 | -0.539 |
| H23 | -1.183 | -1.937 | 0.769 |
| H24 | -2.612 | -1.654 | -0.215 |

Bonds of each atom but hydrogen, with their lengths:
C1: C2 1.334, H13 1.078, H14 1.079
C2: C1 1.334, O3 1.360, H15 1.080
O3: C2 1.360, C4 1.413
C4: O3 1.413, C5 1.497, C10 1.535, H16 1.093
C5: C4 1.497, C6 1.332, H17 1.083
C6: C5 1.332, C7 1.479, H18 1.083
C7: C6 1.479, C8 1.468, O9 1.425, H19 1.085
C8: C7 1.468, O9 1.429, H20 1.083, H21 1.082
O9: C7 1.425, C8 1.429
C10: C4 1.535, C11 1.501, O12 1.209
C11: C10 1.501, H22 1.085, H23 1.089, H24 1.090
O12: C10 1.209

Angles: C1–C2–O3 128°, C2–O3–C4 116°, O3–C4–C5 109°, O3–C4–C10 112°, C5–C4–C10 107°, C4–C5–C6 124°, C5–C6–C7 123°, C6–C7–C8 121°, C6–C7–O9 117°, C8–C7–O9 59°, C7–C8–O9 59°, C7–O9–C8 62°, C4–C10–C11 117°, C4–C10–O12 119°, C11–C10–O12 124°

C4 [C@@H]: H16, C5, C10 clockwise seen from O3
C5=C6 E: C4 and C7 on opposite sides